**Tautomeric equilibria, calculated (gas phase, 298.15 K, machine-learned potential, ±0.3 kcal/mol)**

| tautomer A | tautomer B | ΔH (A to B) (kcal/mol) | ΔG (A to B) (kcal/mol) | B at equilibrium (%) |
| --- | --- | --- | --- | --- |
| Fc1nnc[nH]1 | Fc1nc[nH]n1 | -8.8 | -8.6 | >99 |
| Fc1nnc[nH]1 | Fc1ncn[nH]1 | -6.8 | -6.8 | >99 |